Conformers (calculated, gas phase, atoms numbered as in the SMILES, hydrogens last, ±0.1 kcal/mol):

NN1CC[C@H](O)C1

conformer: shape, ΔE (kcal/mol)
1: H8-N1-N2-C3 165°; C4-C5-O6-H15 -64°, 0.00
2: H8-N1-N2-C3 81°; C4-C5-O6-H15 70°, 1.41
3: H8-N1-N2-C3 -36°; C4-C5-O6-H15 179°, 1.90
4: H8-N1-N2-C3 68°; C4-C5-O6-H15 -64°, 1.99
5: H8-N1-N2-C3 -81°; C4-C5-O6-H15 175°, 2.03

17
NN1CC[C@H](O)C1 conformer 1, 0.00 kcal/mol
N 1.2724 1.7518 -0.7270
N 0.6650 0.4935 -0.4813
C 0.9202 0.0623 0.8921
C -0.1007 -1.0627 1.1125
C -1.0869 -0.9307 -0.0697
O -0.8424 -1.8973 -1.0767
C -0.7911 0.4666 -0.5877
H 1.2881 1.8948 -1.7279
H 0.6988 2.4937 -0.3231
H 0.7318 0.8958 1.5842
H 1.9577 -0.2400 1.0019
H 0.3517 -2.0511 1.0856
H -0.6082 -0.9512 2.0686
H -2.1228 -1.0660 0.2284
H 0.0350 -1.7068 -1.4230
H -1.2498 1.2347 0.0583
H -1.1186 0.6127 -1.6150

17
NN1CC[C@H](O)C1 conformer 2, 1.41 kcal/mol
N -1.3337 1.8483 -0.7896
N -0.4500 1.0833 0.0140
C 0.7721 0.7655 -0.7139
C 1.4386 -0.2216 0.2303
C 0.2592 -1.0259 0.8148
O 0.1190 -2.3189 0.2369
C -0.9756 -0.2193 0.4148
H -1.8519 1.2322 -1.4173
H -2.0063 2.2865 -0.1749
H 0.5403 0.2874 -1.6779
H 1.3441 1.6695 -0.9028
H 2.1505 -0.8796 -0.2645
H 1.9524 0.3177 1.0247
H 0.3458 -1.1164 1.8986
H 0.8513 -2.8603 0.5371
H -1.7128 -0.1139 1.2082
H -1.4430 -0.7347 -0.4385

17
NN1CC[C@H](O)C1 conformer 3, 1.90 kcal/mol
N -0.7552 1.7520 -1.3711
N -0.0444 0.9569 -0.4360
C -0.7800 0.6377 0.7820
C 0.0682 -0.4657 1.3997
C 0.6904 -1.1897 0.1927
O 2.0972 -1.2170 0.3909
C 0.2600 -0.3464 -1.0078
H -1.7420 1.4877 -1.3700
H -0.6994 2.7129 -1.0614
H -1.7899 0.2671 0.5327
H -0.8842 1.5185 1.4130
H 0.8861 -0.0389 1.9761
H -0.5025 -1.1299 2.0438
H 0.3151 -2.2107 0.0969
H 2.4945 -1.6869 -0.3447
H 1.0290 -0.2633 -1.7731
H -0.6431 -0.7843 -1.4638

17
NN1CC[C@H](O)C1 conformer 4, 1.99 kcal/mol
N 1.3286 -0.7416 1.6755
N 0.6532 -0.5213 0.4083
C -0.7782 -0.7759 0.5814
C -1.4200 -0.0059 -0.5806
C -0.3087 0.9512 -1.0644
O 0.2864 0.5107 -2.2735
C 0.6867 0.9019 0.0823
H 1.2604 -1.7416 1.8431
H 2.3145 -0.5927 1.4802
H -1.1028 -0.3752 1.5502
H -0.9797 -1.8460 0.5629
H -1.7122 -0.6529 -1.4041
H -2.3021 0.5375 -0.2487
H -0.6746 1.9547 -1.2624
H 0.7163 -0.3259 -2.0701
H 1.6838 1.2195 -0.2180
H 0.3484 1.5035 0.9379

NN1CCCC1

1: H7-N1-N2-C3 -79°, 0.00
2: H7-N1-N2-C3 179°, 2.05
3: H7-N1-N2-C3 -162°, 2.11
4: H7-N1-N2-C3 -71°, 3.13

16
NN1CCCC1 conformer 1, 0.00 kcal/mol
N -0.6658 2.0926 0.3695
N -0.4936 0.8075 -0.2079
C 0.9071 0.5847 -0.5418
C 0.9574 -0.9096 -0.8518
C -0.2222 -1.5082 -0.0436
C -0.8219 -0.3046 0.6776
H -0.3835 2.0681 1.3512
H -1.6537 2.3071 0.3471
H 1.5456 0.8227 0.3238
H 1.2027 1.2250 -1.3684
H 0.8135 -1.0828 -1.9156
H 1.9141 -1.3442 -0.5713
H 0.0960 -2.2792 0.6546
H -0.9567 -1.9489 -0.7136
H -1.8979 -0.3711 0.8301
H -0.3411 -0.1591 1.6602

16
NN1CCCC1 conformer 2, 2.05 kcal/mol
N -1.4848 -1.2094 -1.0699
N -0.8907 -0.2122 -0.1928
C 0.0059 -0.8847 0.7420
C 0.8757 0.2573 1.2618
C 0.8929 1.2723 0.0928
C 0.0211 0.6160 -0.9758
H -2.1025 -0.6857 -1.6839
H -2.1208 -1.7359 -0.4775
H 0.6082 -1.6309 0.2049
H -0.5611 -1.3917 1.5220
H 0.4326 0.7038 2.1489
H 1.8713 -0.0920 1.5264
H 1.8971 1.4626 -0.2789
H 0.4682 2.2231 0.4060
H -0.5335 1.3290 -1.5850
H 0.6202 -0.0215 -1.6411

16
NN1CCCC1 conformer 3, 2.11 kcal/mol
N 1.3669 -0.5481 1.2092
N 0.3972 0.4953 1.0235
C -0.9272 -0.1271 0.9679
C -1.0489 -0.7549 -0.4334
C -0.1108 0.1085 -1.3068
C 0.5099 1.1090 -0.3058
H 2.2090 -0.1016 1.5458
H 1.5993 -0.9885 0.3204
H -1.6647 0.6667 1.0928
H -1.0279 -0.8373 1.7821
H -0.7140 -1.7909 -0.4130
H -2.0753 -0.7508 -0.7939
H -0.6429 0.6280 -2.1007
H 0.6535 -0.5031 -1.7848
H 1.5468 1.3631 -0.5135
H -0.0708 2.0317 -0.2896

16
NN1CCCC1 conformer 4, 3.13 kcal/mol
N -1.0747 -1.4071 0.3478
N -0.4996 -0.6861 -0.8005
C 0.9483 -0.6522 -0.5629
C 1.1958 0.3247 0.6013
C -0.0355 1.2527 0.5722
C -0.8686 0.7215 -0.6085
H -0.7882 -2.3714 0.2068
H -2.0726 -1.4219 0.1587
H 1.4069 -0.2851 -1.4811
H 1.3207 -1.6586 -0.3796
H 1.2502 -0.2084 1.5466
H 2.1296 0.8676 0.4669
H 0.2334 2.2971 0.4253
H -0.5932 1.1765 1.5014
H -1.9438 0.8096 -0.4634
H -0.6087 1.2411 -1.5310

O=C(O)[C@H]1CCN(C2CC2)C1

1: O1-C2-O3-H12 -1°; O1-C2-C4-C5 -11°; C6-N7-C8-C9 -85°, 0.00
2: O1-C2-O3-H12 0°; O1-C2-C4-C5 7°; C6-N7-C8-C9 155°, 0.34
3: O1-C2-O3-H12 1°; O1-C2-C4-C5 -95°; C6-N7-C8-C9 -156°, 0.46
4: O1-C2-O3-H12 0°; O1-C2-C4-C5 -120°; C6-N7-C8-C9 155°, 0.50
5: O1-C2-O3-H12 0°; O1-C2-C4-C5 130°; C6-N7-C8-C9 -155°, 0.96